**Conformers (computed, gas phase, atoms numbered as in the SMILES, hydrogens last, machine-learned potential, ±0.1 kcal/mol)**

C=CCCc1cnc(CC2CCNCC2)n1[C@@H](O)c1cnccn1

conformer,shape,ΔE (kcal/mol)
1,C1-C2-C3-C4 1°; C2-C3-C4-C5 179°; C3-C4-C5-C6 104°; N7-C8-C9-C10 31°; C8-C9-C10-C11 64°; C9 on C10 axial; hydrogen bond O18-H···N24 1.99 Å,0.00
2,C1-C2-C3-C4 111°; C2-C3-C4-C5 -66°; C3-C4-C5-C6 86°; N7-C8-C9-C10 77°; C8-C9-C10-C11 58°; C9 on C10 equatorial,0.41
3,C1-C2-C3-C4 118°; C2-C3-C4-C5 70°; C3-C4-C5-C6 8°; N7-C8-C9-C10 85°; C8-C9-C10-C11 171°; C9 on C10 equatorial,0.55
4,C1-C2-C3-C4 -8°; C2-C3-C4-C5 -60°; C3-C4-C5-C6 124°; N7-C8-C9-C10 14°; C8-C9-C10-C11 69°; C9 on C10 equatorial; hydrogen bond O18-H···N24 2.07 Å,1.20
5,C1-C2-C3-C4 -117°; C2-C3-C4-C5 -178°; C3-C4-C5-C6 -8°; N7-C8-C9-C10 105°; C8-C9-C10-C11 -51°; hydrogen bond O18-H···N24 1.98 Å,5.44

C=CCCc1ncc(C(C)=O)c(SC)c1S(C)(=O)=O

conformer,shape,ΔE (kcal/mol)
1,C1-C2-C3-C4 -115°; C2-C3-C4-C5 -178°; C3-C4-C5-N6 -83°; C7-C8-C9-C10 124°; C8-C12-S13-C14 -34°,0.00
2,C1-C2-C3-C4 0°; C2-C3-C4-C5 175°; C3-C4-C5-N6 -86°; C7-C8-C9-C10 -89°; C8-C12-S13-C14 85°,1.05
3,C1-C2-C3-C4 120°; C2-C3-C4-C5 63°; C3-C4-C5-N6 -96°; C7-C8-C9-C10 -89°; C8-C12-S13-C14 87°,1.75
4,C1-C2-C3-C4 124°; C2-C3-C4-C5 66°; C3-C4-C5-N6 74°; C7-C8-C9-C10 88°; C8-C12-S13-C14 -87°,2.58
5,C1-C2-C3-C4 125°; C2-C3-C4-C5 -52°; C3-C4-C5-N6 96°; C7-C8-C9-C10 124°; C8-C12-S13-C14 106°,3.01

C=CCN(C)[C@@](C)(c1cc(O)sn1)N(C)O

conformer,shape,ΔE (kcal/mol)
1,C1-C2-C3-N4 8°; C2-C3-N4-C5 84°; C3-N4-C6-C7 -69°; N4-C6-C8-C9 38°; C9-C10-O11-H29 1°; hydrogen bond O16-H···N4 2.13 Å,0.00
2,C1-C2-C3-N4 126°; C2-C3-N4-C5 -68°; C3-N4-C6-C7 -55°; N4-C6-C8-C9 83°; C9-C10-O11-H29 179°,0.89
3,C1-C2-C3-N4 106°; C2-C3-N4-C5 -67°; C3-N4-C6-C7 -88°; N4-C6-C8-C9 68°; C9-C10-O11-H29 1°; hydrogen bond O16-H···N4 2.02 Å,1.19
4,C1-C2-C3-N4 -112°; C2-C3-N4-C5 64°; C3-N4-C6-C7 -43°; N4-C6-C8-C9 75°; C9-C10-O11-H29 -3°,1.77
5,C1-C2-C3-N4 124°; C2-C3-N4-C5 -44°; C3-N4-C6-C7 -175°; N4-C6-C8-C9 89°; C9-C10-O11-H29 -2°,2.05

C=CCN(C)[C@@]1(/C=N\O)CCNc2ncc3c(c2C1)SCSC3

conformer,shape,ΔE (kcal/mol)
1,C1-C2-C3-N4 -123°; C2-C3-N4-C5 73°; C3-N4-C6-C7 64°; N4-C6-C7-N8 41°; C7-N8-O9-H33 -13°; hydrogen bond O9-H···N4 1.78 Å,0.00
2,C1-C2-C3-N4 10°; C2-C3-N4-C5 84°; C3-N4-C6-C7 -54°; N4-C6-C7-N8 95°; C7-N8-O9-H33 179°,0.48
3,C1-C2-C3-N4 10°; C2-C3-N4-C5 81°; C3-N4-C6-C7 67°; N4-C6-C7-N8 -97°; C7-N8-O9-H33 -178°,1.38
4,C1-C2-C3-N4 -124°; C2-C3-N4-C5 76°; C3-N4-C6-C7 57°; N4-C6-C7-N8 65°; C7-N8-O9-H33 180°,1.57
5,C1-C2-C3-N4 140°; C2-C3-N4-C5 137°; C3-N4-C6-C7 162°; N4-C6-C7-N8 101°; C7-N8-O9-H33 180°,2.36